Isomers, computed (gas phase, 298.15 K)

C13H18SSi (±0.2 kcal/mol):

isomer: relative enthalpy (kcal/mol)
C[Si](C)(C)/C=C/C=C/C=C/c1cccs1: 0.0
C[Si](C)(C)/C=C/C=C\C=C\c1cccs1: 1.4
C[Si](C)(C)/C=C/C=C/C=C\c1cccs1: 2.2
C[Si](C)(C)/C=C/C=C\C=C/c1cccs1: 4.1

C6H11Cl2NO (±0.2 kcal/mol):

OC[C@H](Cl)[C@@H]1CNC[C@@H]1Cl: 0.0
OC[C@H](Cl)[C@H]1CNC[C@H]1Cl: 0.0
OC[C@H](Cl)[C@H]1CNC[C@@H]1Cl: 0.2
OC[C@H](Cl)[C@@H]1CNC[C@H]1Cl: 0.9

C7H13NO2S (±0.5 kcal/mol):

CCCC(=S)OCNC(C)=O: 0.0
COC(=O)N1CC[C@H](SC)C1: 0.4
COC(=O)C1CCN(S)CC1: 11.3
CS[C@H]1CCC[C@@H]([N+](=O)[O-])C1: 58.7
CN(C)C=C=CCS(C)(=O)=O: 60.2

C16H29N3O3S (±0.3 kcal/mol):

COC(=O)[C@H]([C@H](C)[C@@H]1CCCO1)N(C)[C@H]1CN[C@H]2NCS[C@H]2C1: 0.0
COC(=O)[C@H]([C@H](C)[C@H]1CCCO1)N(C)[C@H]1CN[C@H]2NCS[C@H]2C1: 1.5
COC(=O)[C@H]([C@H](C)[C@H]1CCCO1)N(C)[C@@H]1CN[C@@H]2NCS[C@H]2C1: 3.1
COC(=O)[C@H]([C@H](C)[C@H]1CCCO1)N(C)[C@H]1CN[C@H]2NCS[C@@H]2C1: 3.9

C12H19N (±0.2 kcal/mol):

CN(C)[C@@H]1C=C[C@H](C2CCC2)C=C1: 0.0
CN(C)[C@@H]1C=C[C@@H](C2CCC2)C=C1: 0.0

C12H14O3 (±0.2 kcal/mol):

COCCC(=O)/C=C/Oc1ccccc1: 0.0
COCCC(=O)/C=C\Oc1ccccc1: 0.8

C6H7FO (±0.18 kcal/mol):

C=C(/C=C/C=O)CF: 0.0
C=C(/C=C\C=O)CF: 5.2

C10H11NO3 (±0.2 kcal/mol):

COc1ccc(/C(CC=O)=N/O)cc1: 0.0
COc1ccc(/C(CC=O)=N\O)cc1: 2.8